Calculated enthalpies of isomers (gas phase, 298.15 K):

C13H23NO2 (±1.1 kJ/mol):

| isomer | ΔH relative to the lowest isomer listed (kJ/mol) |
| --- | --- |
| CCO[C@]12CCC[C@H]1CC[C@@H]1NCOC[C@H]12 | 0.0 |
| CCO[C@]12CCC[C@@H]1CC[C@H]1NCOC[C@H]12 | 2.0 |
| CCO[C@]12CCC[C@H]1CC[C@H]1NCOC[C@H]12 | 10.2 |
| CCO[C@]12CCC[C@H]1CC[C@@H]1NCOC[C@@H]12 | 11.2 |

C13H19N3O6S (±1.4 kJ/mol):

| isomer | ΔH relative to the lowest isomer listed (kJ/mol) |
| --- | --- |
| COC(=O)c1cc2c(cc1O)N[C@H](C)N(CCO)[C@H]2S(N)(=O)=O | 0.0 |
| COC(=O)c1cc2c(cc1O)N[C@H](C)N(CCO)[C@@H]2S(N)(=O)=O | 0.1 |

C7H10ClFOS (±0.9 kJ/mol):

| isomer | ΔH relative to the lowest isomer listed (kJ/mol) |
| --- | --- |
| F[C@]1(Cl)OC[C@H]2SCCC[C@@H]21 | 0.0 |
| F[C@]1(Cl)OC[C@H]2SCCC[C@H]21 | 0.2 |
| F[C@]1(Cl)OC[C@@H]2SCCC[C@@H]21 | 1.1 |
| F[C@]1(Cl)OC[C@@H]2SCCC[C@H]21 | 2.2 |

C16H26N2OS (±4 kJ/mol):

| isomer | ΔH relative to the lowest isomer listed (kJ/mol) |
| --- | --- |
| O=C(N[C@H]1CC[C@H]2CCC[C@@H]2C1)[C@@H]1C[C@H]2NCC[C@H]2S1 | 0.0 |
| CNc1ccccc1CC[C@H]1CCCCN1C[C@H](O)S | 100.2 |
| C[C@H]1CCCC[C@H]1[C@@H](O)c1csc2c1NCNCCC2 | 102.3 |
| CC(=O)[C@H]1NC[C@H]2CCC[C@H]2[C@@H]1C[C@H]1N[C@H]2CSC[C@@H]12 | 166.7 |
| C[C@H]1CCC[C@@H](/C=N/O)CC[C@H]1CCCc1ccns1 | 258.4 |
| CC[C@H]1OCNC[C@@H]1C#C[C@H]1CC[C@@H]2SCC[C@@H]2NC1 | 270.5 |

C13H7F3N2 (±3 kJ/mol):

| isomer | ΔH relative to the lowest isomer listed (kJ/mol) |
| --- | --- |
| N#Cc1cccnc1-c1ccc(C(F)(F)F)cc1 | 0.0 |
| N#Cc1cc(-c2ccccc2)nc(C(F)(F)F)c1 | 3.9 |

C3H4O3 (±0.7 kJ/mol):

| isomer | ΔH relative to the lowest isomer listed (kJ/mol) |
| --- | --- |
| O=C(O)/C=C\O | 0.0 |
| O=C(O)/C=C/O | 28.6 |